# Bond strengths, computed (isolated molecules, 298.15 K, ±1.9 kJ/mol)

## N#CC=NCO

| bond | radicals formed | bond dissociation enthalpy (kJ/mol) |
| --- | --- | --- |
| C-H | N#CC=N[CH]O + [H] | 299.6 |
| C-N | [N]=CC#N + [CH2]O | 330.7 |
| C-O | [CH2]N=CC#N + [OH] | 338.1 |
| C-H | N#C[C]=NCO + [H] | 408.6 |
| O-H | N#CC=NC[O] + [H] | 439.3 |
| C-C | [C]#N + [CH]=NCO | 485.6 |

## N#CCC=NCC(F)(F)F

| bond | radicals formed | bond dissociation enthalpy (kJ/mol) |
| --- | --- | --- |
| C-N | [N]=CCC#N + [CH2]C(F)(F)F | 324.2 |
| C-C | [CH2]C#N + [CH]=NCC(F)(F)F | 344.5 |
| C-H | N#C[CH]C=NCC(F)(F)F + [H] | 356.5 |
| C-C | [CH2]N=CCC#N + F[C](F)F | 363.0 |
| C-H | N#CCC=N[CH]C(F)(F)F + [H] | 380.9 |
| C-H | N#CC[C]=NCC(F)(F)F + [H] | 416.7 |
| C-C | [C]#N + [CH2]C=NCC(F)(F)F | 449.1 |
| C-F | N#CCC=NC[C](F)F + [F] | 532.4 |